A molecule relaxed and distorted, calculated positions (Å). Atoms in the order of the SMILES, hydrogens last

## O=C(F)CC(=O)c1ccncc1

2.457 eV higher:
Positions:
O1 3.468 1.569 1.835
C2 3.048 0.646 1.231
F3 3.855 -0.124 0.481
C4 1.636 0.145 1.176
C5 0.994 0.526 -0.150
O6 1.772 1.394 -1.204
C7 -0.402 0.057 -0.405
C8 -1.130 -0.690 0.516
C9 -2.426 -1.074 0.187
N10 -3.015 -0.766 -0.969
C11 -2.305 -0.048 -1.845
C12 -1.008 0.386 -1.614
H13 1.073 0.589 1.996
H14 1.626 -0.938 1.288
H15 -0.718 -0.975 1.474
H16 -3.015 -1.653 0.884
H17 -2.802 0.191 -2.776
H18 -0.468 0.967 -2.347

Relaxed:
Positions:
O1 3.468 1.569 1.835
C2 3.048 0.646 1.231
F3 3.855 -0.124 0.481
C4 1.636 0.145 1.176
C5 0.994 0.526 -0.150
O6 1.592 1.194 -0.961
C7 -0.402 0.057 -0.405
C8 -1.130 -0.690 0.516
C9 -2.426 -1.074 0.187
N10 -3.015 -0.766 -0.969
C11 -2.305 -0.048 -1.845
C12 -1.008 0.386 -1.614
H13 1.073 0.589 1.996
H14 1.626 -0.938 1.288
H15 -0.718 -0.975 1.474
H16 -3.015 -1.653 0.884
H17 -2.802 0.191 -2.776
H18 -0.468 0.967 -2.347